**Computed geometry of CP(C)C/C=C\F, C5H10FP (gas phase, Å, at the energy minimum)**

Rotational constants (GHz): 3.917, 1.179, 1.085

17
C5H10FP
H -2.7139 -0.2439 -0.2327
C -1.7354 -2.0270 -0.0064
H 0.0931 -0.5768 1.9766
C 1.4852 1.8297 -0.5694
C -1.7705 -0.7534 -0.3732
H 1.5491 -0.6024 0.9644
H 2.0901 2.4625 0.0790
H 2.1011 1.0069 -0.9361
H -2.5618 -2.5914 0.3958
H 1.3761 0.5967 2.2657
C 0.8454 0.0438 1.4916
H 1.1587 2.4337 -1.4154
P 0.0191 1.2252 0.3569
H 0.1978 -0.6545 -1.2042
C -0.6081 0.0167 -0.9028
H -0.9126 0.5990 -1.7747
F -0.6134 -2.7646 -0.1150